**Computed isomers (isolated molecules, 298.15 K)**

C6H6F3N3O (±2 kJ/mol)

isomer: relative enthalpy (kJ/mol)
C/C=C/c1[nH]nnc1OC(F)(F)F: 139.1
CNc1ncncc1OC(F)(F)F: 0.0

C10H13FO (±2 kJ/mol)

COC[C@@H](F)Cc1ccccc1: 38.9
Cc1ccc([C@@H](CO)CF)cc1: 0.0

C7H5NO (±1.7 kJ/mol)

C#Cc1nc(C=C)co1: 231.2
C#C/C=C/C(=O)CC#N: 223.3
N#C/C=C/c1ccco1: 89.8
O=C=Cc1ccncc1: 55.8
c1cnc2occc2c1: 0.0

C5H10N2O2S (±1.9 kJ/mol)

NC(=O)[C@@H]1CN(S)CCO1: 53.1
NC(=O)N1CCO[C@@H](S)C1: 0.0

C6H12O2S (±1.7 kJ/mol)

C[S@@](=O)[C@H]1C[C@@H]1CCO: 216.0
CCC[C@@H](C=O)[S@@](C)=O: 161.3
CSC(O)(O)CC1CC1: 138.3
CSCC(C)(C)C(=O)O: 0.0

C12H10FNO4 (±1.2 kJ/mol)

CC#Cc1c(F)cc(O)c(C/C=N/O)c1C(=O)O: 3.3
CC#Cc1c(F)cc(O)c(C/C=N\O)c1C(=O)O: 0.0

C6H5N (±1.4 kJ/mol)

C#CC/C=C/C#N: 65.4
C#Cc1ccc[nH]1: 0.0

C9H8F2N4O4S (±1.3 kJ/mol)

CS(=O)(=O)c1n[nH]cc1/N=C(/c1cnc(O)o1)C(F)F: 9.4
CS(=O)(=O)c1n[nH]cc1/N=C(\c1cnc(O)o1)C(F)F: 0.0